Electron affinities of radicals, calculated (gas phase, 298.15 K, from a machine-learned potential, ±0.018 eV)

| radical | anion | electron affinity (eV) |
| --- | --- | --- |
| CC(C)C1C[N]1 | CC(C)C1C[N-]1 | 0.886 |